**Calculated effects of one substituent (gas phase)**

Length of the C-C bond

substituent,molecule,length of the C-C bond (Å)
4-fluorophenyl,COCc1cccc(Cc2ccc(F)cc2)c1,1.510
dihydroxyboryl,COCc1cccc(CB(O)O)c1,1.502
carboxymethyl,COCc1cccc(CCC(=O)O)c1,1.506
cyclopropyl,COCc1cccc(CC2CC2)c1,1.505
acetyl,COCc1cccc(CC(C)=O)c1,1.510
hydroxymethyl,COCc1cccc(CCO)c1,1.503
H,COCc1cccc(C)c1,1.503
trimethylsilyl,COCc1cccc(C[Si](C)(C)C)c1,1.500
chloro,COCc1cccc(CCl)c1,1.493

Length of the C=O bond

substituent,molecule,length of the C=O bond (Å)
methoxycarbonyl,COC(=O)CC(=O)N(C)C[N+](=O)[O-],1.211
ethyl,CCCC(=O)N(C)C[N+](=O)[O-],1.215
methylthio,CSCC(=O)N(C)C[N+](=O)[O-],1.217
fluoro,CN(C[N+](=O)[O-])C(=O)CF,1.212
dimethylamino,CN(C)CC(=O)N(C)C[N+](=O)[O-],1.215
propargyl,C#CCCC(=O)N(C)C[N+](=O)[O-],1.215
methoxy,COCC(=O)N(C)C[N+](=O)[O-],1.215
phenyl,CN(C[N+](=O)[O-])C(=O)Cc1ccccc1,1.216
amino,CN(C[N+](=O)[O-])C(=O)CN,1.214
cyclopropyl,CN(C[N+](=O)[O-])C(=O)CC1CC1,1.213
methyl,CCC(=O)N(C)C[N+](=O)[O-],1.214
cyano,CN(C[N+](=O)[O-])C(=O)CC#N,1.211
bromo,CN(C[N+](=O)[O-])C(=O)CBr,1.214
formyl,CN(C[N+](=O)[O-])C(=O)CC=O,1.214
dimethylphosphino,CN(C[N+](=O)[O-])C(=O)CP(C)C,1.217
nitro,CN(C[N+](=O)[O-])C(=O)C[N+](=O)[O-],1.212
H,CC(=O)N(C)C[N+](=O)[O-],1.214
carbamoyl,CN(C[N+](=O)[O-])C(=O)CC(N)=O,1.219
methylsulfonyl,CN(C[N+](=O)[O-])C(=O)CS(C)(=O)=O,1.218
acetyl,CC(=O)CC(=O)N(C)C[N+](=O)[O-],1.216

substituent,molecule,length of the C=O bond (Å)
carboxymethyl,O=C(O)CN(O)C(=O)O,1.200
H,O=C(O)NO,1.210
dihydroxyboryl,O=C(O)N(O)B(O)O,1.210
4-methoxyphenyl,COc1ccc(N(O)C(=O)O)cc1,1.221
isopropyl,CC(C)N(O)C(=O)O,1.217
2-thienyl,O=C(O)N(O)c1cccs1,1.214
4-aminophenyl,Nc1ccc(N(O)C(=O)O)cc1,1.222
phenoxy,O=C(O)N(O)Oc1ccccc1,1.196